Vibrations, calculated (isolated molecules, harmonic):

CSC[C@@H](C)N(C)C, C6H15NS:

Frequencies (harmonic, cm-1): 26, 78, 88, 163, 189, 216, 242, 252, 266, 296, 319, 341, 439, 471, 527, 727, 783, 803, 840, 908, 972, 981, 992, 1070, 1082, 1090, 1121, 1150, 1193, 1206, 1249, 1285, 1314, 1358, 1368, 1397, 1407, 1443, 1463, 1472, 1477, 1490, 1492, 1498, 1501, 1508, 1520, 1526, 2952, 2961, 3037, 3040, 3042, 3050, 3069, 3078, 3105, 3114, 3117, 3127, 3128, 3129, 3143
Zero-point energy: 129.6 kcal/mol
Entropy at 298.15 K (vibrations below 60 cm^-1 counted as 60): 427.1 J/(mol K)
Rotational constants (GHz): 3.089, 0.851, 0.814

CSC[C@@H](C)S(C)(=O)=O, C5H12O2S2:

Frequencies (harmonic, cm-1): 39, 51, 86, 145, 169, 192, 216, 226, 249, 278, 312, 328, 363, 453, 503, 528, 697, 729, 764, 805, 837, 916, 964, 971, 976, 986, 1037, 1098, 1131, 1177, 1226, 1262, 1318, 1346, 1351, 1363, 1369, 1412, 1460, 1465, 1468, 1478, 1490, 1508, 1513, 3045, 3047, 3062, 3064, 3068, 3124, 3130, 3131, 3134, 3148, 3165, 3183
Zero-point energy: 108.0 kcal/mol
Entropy at 298.15 K (vibrations below 60 cm^-1 counted as 60): 446.9 J/(mol K)
Rotational constants (GHz): 2.214, 0.663, 0.619

CSC[C@@H](C)c1ccccc1, C10H14S:

Frequencies (harmonic, cm-1): 44, 65, 85, 133, 192, 198, 216, 235, 271, 300, 382, 410, 440, 548, 559, 627, 710, 714, 749, 775, 782, 859, 869, 928, 930, 976, 987, 992, 1005, 1017, 1036, 1053, 1076, 1112, 1122, 1173, 1201, 1201, 1231, 1279, 1320, 1343, 1351, 1361, 1393, 1412, 1456, 1473, 1488, 1492, 1502, 1506, 1534, 1632, 1652, 3032, 3036, 3045, 3046, 3091, 3110, 3120, 3134, 3148, 3170, 3175, 3186, 3194, 3206
Zero-point energy: 134.5 kcal/mol
Entropy at 298.15 K (vibrations below 60 cm^-1 counted as 60): 443.2 J/(mol K)
Rotational constants (GHz): 1.301, 0.765, 0.598

C#CCC/N=N/C, C5H8N2:

Frequencies (harmonic, cm-1): 54, 68, 126, 182, 219, 321, 360, 426, 461, 638, 647, 655, 792, 946, 979, 1035, 1063, 1096, 1108, 1186, 1240, 1292, 1314, 1385, 1418, 1484, 1485, 1486, 1498, 1623, 2180, 3039, 3051, 3058, 3096, 3122, 3131, 3139, 3466
Zero-point energy: 77.0 kcal/mol
Entropy at 298.15 K (vibrations below 60 cm^-1 counted as 60): 373.3 J/(mol K)
Rotational constants (GHz): 16.200, 0.948, 0.935

C#CCC/N=N\C, C5H8N2:

Frequencies (harmonic, cm-1): 61, 85, 106, 169, 272, 333, 362, 468, 497, 648, 648, 655, 763, 908, 961, 970, 1002, 1071, 1093, 1164, 1191, 1292, 1320, 1384, 1405, 1457, 1480, 1488, 1508, 1606, 2178, 3031, 3032, 3063, 3080, 3106, 3110, 3167, 3465
Zero-point energy: 76.6 kcal/mol
Entropy at 298.15 K (vibrations below 60 cm^-1 counted as 60): 372.4 J/(mol K)
Rotational constants (GHz): 8.646, 1.126, 1.015

C#CC/N=N\C, C4H6N2:

Frequencies (harmonic, cm-1): 88, 145, 170, 309, 365, 412, 530, 651, 661, 666, 849, 944, 959, 1024, 1048, 1152, 1233, 1318, 1402, 1476, 1498, 1513, 1614, 2176, 3037, 3059, 3119, 3126, 3166, 3462
Zero-point energy: 58.9 kcal/mol
Entropy at 298.15 K (vibrations below 60 cm^-1 counted as 60): 336.2 J/(mol K)
Rotational constants (GHz): 6.831, 2.574, 2.169